## Torsional energies (computed, gas phase, the rest relaxed at each angle, atoms numbered as in the SMILES, hydrogens last, ±0.1 kcal/mol)

### O=C1C[C@@H](S)C(=O)N1

C3-C4-S5-H12 angle (degrees)	torsional energy (kcal/mol)
0	3.1
30	2.2
60	1.8
90	2.4
120	1.7
150	0.3
180	0.3
210	1.9
240	3.2
270	2.7
300	2.1
330	2.7

### CC(=O)c1ccc(N)cc1

C1-C2-C4-C5 angle (degrees)	torsional energy (kcal/mol)
0	0.0
30	1.2
60	4.3
90	7.1
120	4.5
150	1.3
180	0.0
210	1.3
240	4.5
270	7.1
300	4.3
330	1.2

### CCC[S@@](C)=O

C1-C2-C3-S4 angle (degrees)	torsional energy (kcal/mol)
0	4.7
30	3.1
60	1.2
90	1.2
120	2.5
150	1.1
180	0.0
210	1.5
240	2.8
270	1.0
300	0.2
330	2.4

### CSC(C)=N

C1-S2-C3-C4 angle (degrees)	torsional energy (kcal/mol)
0	2.4
30	2.8
60	4.6
90	6.2
120	5.5
150	1.9
180	0.0
210	1.9
240	5.5
270	6.2
300	4.6
330	2.8